Reaction thermochemistry, computed (isolated molecules, 298.15 K, ±0.019 to 0.05 eV)

reaction: heat of reaction (eV) | ΔG (eV) | log10 K
- C=CCNS(=O)(=O)CC(C)=O + ClCl ⇌ C=CC(Cl)NS(=O)(=O)CC(C)=O + Cl: -1.311 | -1.258 | 21.3
- C=CCNS(=O)(=O)CC(C)=O + CO ⇌ C=CCNS(=O)(=O)CC(C)(O)OC: -0.538 | 0.086 | -1.4
- C=CCNS(=O)(=O)CC(C)=O + ClCl ⇌ C=CCNS(=O)(=O)C(Cl)C(C)=O + Cl: -0.925 | -0.909 | 15.4
- C=CCNS(=O)(=O)CC(C)=O + C=CC=C ⇌ CC(=O)CS(=O)(=O)NCC1CC=CCC1: -1.761 | -1.097 | 18.5
- FC(F)(F)COCc1ccc(C(F)(F)F)cc1 + ClCl ⇌ FC(F)(F)COC(Cl)c1ccc(C(F)(F)F)cc1 + Cl: -1.381 | -1.361 | 23.0
- FC(F)(F)COCc1ccc(C(F)(F)F)cc1 + O[N+](=O)[O-] ⇌ O=[N+]([O-])c1cc(COCC(F)(F)F)ccc1C(F)(F)F + O: -0.939 | -0.863 | 14.6
- FC(F)(F)COCc1ccc(C(F)(F)F)cc1 + ClCl ⇌ FC(F)(F)COCc1ccc(C(F)(F)F)c(Cl)c1 + Cl: -1.129 | -1.097 | 18.5
- FC(F)(F)COCc1ccc(C(F)(F)F)cc1 + ClCl ⇌ FC(F)(F)c1ccc(COC(Cl)C(F)(F)F)cc1 + Cl: -1.280 | -1.245 | 21.0
- CC(C)(C)N1CCC(C2CC2)C1 + ClCl ⇌ CC(C)(C)N1CCC(Cl)(C2CC2)C1 + Cl: -1.402 | -1.341 | 22.7
- CC(C)(C)N1CCC(C2CC2)C1 + ClCl ⇌ CC(C)(C)N1CCC(C2CC2)C1Cl + Cl: -1.659 | -1.640 | 27.7
- CC(C)(C)N1CCC(C2CC2)C1 + [H][H] ⇌ CC(C)C1CCN(C(C)(C)C)C1: -1.625 | -1.256 | 21.2
- CC(C)(C)N1CCC(C2CC2)C1 + C ⇌ CC + CC(C)N1CCC(C2CC2)C1: 0.155 | 0.095 | -1.6
- C=CCN=[N+]=[N-] + Br ⇌ CC(Br)CN=[N+]=[N-]: -0.832 | -0.361 | 6.1
- C=CCN=[N+]=[N-] + C=CC=C ⇌ [N-]=[N+]=NCC1CC=CCC1: -1.752 | -1.107 | 18.7
- C=CCN=[N+]=[N-] + BrBr ⇌ [N-]=[N+]=NCC(Br)CBr: -1.238 | -0.734 | 12.4
- C=CCN=[N+]=[N-] + [H][H] ⇌ C=CCN + N#N: -3.309 | -3.366 | 56.9
- NC(=O)c1ccc(-c2ccccc2)cc1C(N)=O + O[N+](=O)[O-] ⇌ NC(=O)c1ccc(-c2ccccc2[N+](=O)[O-])cc1C(N)=O + O: -1.126 | -1.047 | 17.7
- NC(=O)c1ccc(-c2ccccc2)cc1C(N)=O + ClCl ⇌ NC(=O)c1ccc(-c2ccc(Cl)cc2)cc1C(N)=O + Cl: -1.268 | -1.239 | 20.9
- NC(=O)c1ccc(-c2ccccc2)cc1C(N)=O + O ⇌ N + NC(=O)c1cc(-c2ccccc2)ccc1C(=O)O: 0.121 | 0.145 | -2.5
- NC(=O)c1ccc(-c2ccccc2)cc1C(N)=O + ClCl ⇌ NC(=O)c1ccc(-c2ccccc2Cl)cc1C(N)=O + Cl: -1.215 | -1.178 | 19.9
- C[Si](C)(C)c1cc(C(N)=O)ccc1C(=O)O + ClCl ⇌ C[Si](C)(CCl)c1cc(C(N)=O)ccc1C(=O)O + Cl: -1.145 | -1.105 | 18.7
- C[Si](C)(C)c1cc(C(N)=O)ccc1C(=O)O + O[N+](=O)[O-] ⇌ C[Si](C)(C)c1cc(C(N)=O)c([N+](=O)[O-])cc1C(=O)O + O: -1.039 | -0.972 | 16.4
- C[Si](C)(C)c1cc(C(N)=O)ccc1C(=O)O + C ⇌ Cc1ccc(C(=O)O)c([Si](C)(C)C)c1 + NC=O: 0.321 | 0.182 | -3.1
- C[Si](C)(C)c1cc(C(N)=O)ccc1C(=O)O + ClCl ⇌ C[Si](C)(C)c1cc(C(N)=O)c(Cl)cc1C(=O)O + Cl: -1.150 | -1.118 | 18.9
- O=[N+]([O-])Cc1cccc(-c2ccc(Cl)cc2)c1 + ClCl ⇌ O=[N+]([O-])C(Cl)c1cccc(-c2ccc(Cl)cc2)c1 + Cl: -1.051 | -1.013 | 17.1
- O=[N+]([O-])Cc1cccc(-c2ccc(Cl)cc2)c1 + ClCl ⇌ O=[N+]([O-])Cc1cc(-c2ccc(Cl)cc2)ccc1Cl + Cl: -1.236 | -1.201 | 20.3
- O=[N+]([O-])Cc1cccc(-c2ccc(Cl)cc2)c1 + O[N+](=O)[O-] ⇌ O=[N+]([O-])Cc1cccc(-c2ccc(Cl)cc2)c1[N+](=O)[O-] + O: -0.993 | -0.908 | 15.3
- O=[N+]([O-])Cc1cccc(-c2ccc(Cl)cc2)c1 + ClCl ⇌ O=[N+]([O-])Cc1cccc(-c2ccc(Cl)cc2)c1Cl + Cl: -1.159 | -1.121 | 18.9
- COc1nc[nH]c1NO + ClCl ⇌ ONc1[nH]cnc1OCCl + Cl: -1.313 | -1.273 | 21.5
- COc1nc[nH]c1NO + O[N+](=O)[O-] ⇌ COc1nc([N+](=O)[O-])[nH]c1NO + O: -1.185 | -1.122 | 19.0
- COc1nc[nH]c1NO + ClCl ⇌ COc1nc(Cl)[nH]c1NO + Cl: -1.179 | -1.162 | 19.6
- CSN1CCN([N+](=O)[O-])CC1 + ClCl ⇌ CSN1CCN([N+](=O)[O-])CC1Cl + Cl: -1.350 | -1.334 | 22.5
- CSN1CCN([N+](=O)[O-])CC1 + ClCl ⇌ O=[N+]([O-])N1CCN(SCCl)CC1 + Cl: -1.167 | -1.133 | 19.2
- Cc1ccc(CCO)cc1 + ClCl ⇌ OCCc1ccc(CCl)cc1 + Cl: -1.181 | -1.139 | 19.3
- Cc1ccc(CCO)cc1 + O[N+](=O)[O-] ⇌ Cc1ccc(CCO)cc1[N+](=O)[O-] + O: -1.241 | -1.144 | 19.3
- Cc1ccc(CCO)cc1 + O[N+](=O)[O-] ⇌ Cc1ccc(CCO)c([N+](=O)[O-])c1 + O: -1.225 | -1.152 | 19.5
- Cc1ccc(CCO)cc1 + ClCl ⇌ Cc1ccc(CCO)c(Cl)c1 + Cl: -1.298 | -1.269 | 21.5
- COCNCC#N + ClCl ⇌ COCNC(Cl)C#N + Cl: -1.199 | -1.191 | 20.1
- COCNCC#N + C ⇌ CC#N + CNCOC: 0.048 | -0.013 | 0.2
- COCNCC#N + C ⇌ C#N + CCNCOC: 0.319 | 0.291 | -4.9
- COCNCC#N + O ⇌ COCNCC(N)=O: -0.887 | -0.413 | 7.0
- CC(C)c1cccc(C(F)(F)F)n1 + ClCl ⇌ CC(C)c1nc(C(F)(F)F)ccc1Cl + Cl: -1.205 | -1.176 | 19.9
- CC(C)c1cccc(C(F)(F)F)n1 + O[N+](=O)[O-] ⇌ CC(C)c1ccc([N+](=O)[O-])c(C(F)(F)F)n1 + O: -0.879 | -0.810 | 13.7
- CC(C)c1cccc(C(F)(F)F)n1 + O[N+](=O)[O-] ⇌ CC(C)c1nc(C(F)(F)F)ccc1[N+](=O)[O-] + O: -1.053 | -0.985 | 16.6